## Geometry and vibrations of COC(=O)CC(=O)C(=O)CC(N)=O, C7H9NO5, computed (gas phase, Å, at the energy minimum)

22
COC(=O)CC(=O)C(=O)CC(N)=O
O -1.7088 3.3654 -1.9571
H 2.6424 -0.8198 0.1880
H -1.1814 3.1918 0.6395
H 1.8711 -0.4432 1.7378
C 1.7186 -0.4920 0.6609
C -0.4977 2.6809 -0.0342
C 0.6286 -1.4868 0.3661
H -1.9200 0.9878 -2.5817
O -0.4418 0.9699 1.6489
C -0.2361 -3.5989 0.8309
H -1.0469 0.3410 -1.2356
C -1.2647 2.4228 -1.3347
H -1.2201 -3.2072 1.0708
H 0.0202 -4.4263 1.4805
H -0.2094 -3.9010 -0.2120
H 0.3150 3.3539 -0.3016
O -0.2499 -1.3097 -0.4471
O 0.7634 -2.5963 1.0801
C 0.0532 1.4772 0.6665
O 2.0378 1.4826 -0.6629
N -1.4263 1.1389 -1.7205
C 1.3526 0.8689 0.1172

Frequencies (harmonic, cm-1): 24, 26, 59, 74, 87, 129, 154, 157, 171, 239, 273, 340, 372, 400, 427, 429, 486, 522, 551, 572, 614, 678, 700, 755, 775, 876, 921, 957, 963, 1034, 1083, 1121, 1185, 1186, 1218, 1230, 1255, 1290, 1331, 1381, 1388, 1441, 1449, 1484, 1499, 1507, 1669, 1753, 1768, 1773, 1783, 3073, 3083, 3087, 3141, 3150, 3160, 3192, 3542, 3696
Zero-point energy: 435 kJ/mol
Entropy at 298.15 K (vibrations below 60 cm^-1 counted as 60): 493.9 J/(mol K)
Rotational constants (GHz): 1.428, 0.477, 0.427